# Conformers (computed, isolated molecules, atoms numbered as in the SMILES, hydrogens last, from a machine-learned potential, ±0.4 kJ/mol)

## CN(C)[C@@H](NC(=O)c1ccccc1)S(C)(=O)=O

| conformer | shape | ΔE (kJ/mol) |
| --- | --- | --- |
| 1 | C1-N2-C4-N5 80°; N2-C4-N5-C6 -111°; C4-N5-C6-O7 7°; N5-C6-C8-C9 161°; N2-C4-S14-C15 41° | 0.0 |
| 2 | C1-N2-C4-N5 -67°; N2-C4-N5-C6 -125°; C4-N5-C6-O7 3°; N5-C6-C8-C9 158°; N2-C4-S14-C15 163° | 2.7 |
| 3 | C1-N2-C4-N5 73°; N2-C4-N5-C6 -117°; C4-N5-C6-O7 7°; N5-C6-C8-C9 25°; N2-C4-S14-C15 159° | 4.9 |
| 4 | C1-N2-C4-N5 -164°; N2-C4-N5-C6 -135°; C4-N5-C6-O7 -6°; N5-C6-C8-C9 -22°; N2-C4-S14-C15 -169° | 12.3 |
| 5 | C1-N2-C4-N5 -63°; N2-C4-N5-C6 -117°; C4-N5-C6-O7 -153°; N5-C6-C8-C9 36°; N2-C4-S14-C15 165° | 14.5 |

## C#CN(C#C)Nc1nnccc1C(=N/OCC)/C(C)=N/O

| conformer | shape | ΔE (kJ/mol) |
| --- | --- | --- |
| 1 | C2-N3-N6-C7 65°; N3-N6-C7-N8 19°; C11-C12-C13-N14 -175°; C13-N14-O15-C16 -177°; N14-O15-C16-C17 73°; hydrogen bond N6-H···N14 1.94 Å | 0.0 |
| 2 | C2-N3-N6-C7 62°; N3-N6-C7-N8 -139°; C11-C12-C13-N14 50°; C13-N14-O15-C16 -179°; N14-O15-C16-C17 180° | 1.0 |
| 3 | C2-N3-N6-C7 -151°; N3-N6-C7-N8 -139°; C11-C12-C13-N14 50°; C13-N14-O15-C16 180°; N14-O15-C16-C17 -72° | 1.3 |
| 4 | C2-N3-N6-C7 65°; N3-N6-C7-N8 18°; C11-C12-C13-N14 58°; C13-N14-O15-C16 -174°; N14-O15-C16-C17 74°; hydrogen bond N6-H···N20 1.94 Å | 9.1 |

## C#CN(C#C)Nc1nnccc1C(=N\OCC)/C(C)=N\O

| conformer | shape | ΔE (kJ/mol) |
| --- | --- | --- |
| 1 | C2-N3-N6-C7 -80°; N3-N6-C7-N8 135°; C11-C12-C13-N14 98°; C13-N14-O15-C16 173°; N14-O15-C16-C17 180° | 0.0 |
| 2 | C2-N3-N6-C7 133°; N3-N6-C7-N8 129°; C11-C12-C13-N14 -80°; C13-N14-O15-C16 -174°; N14-O15-C16-C17 -73° | 0.8 |
| 3 | C2-N3-N6-C7 -80°; N3-N6-C7-N8 136°; C11-C12-C13-N14 97°; C13-N14-O15-C16 177°; N14-O15-C16-C17 73° | 1.0 |
| 4 | C2-N3-N6-C7 94°; N3-N6-C7-N8 -15°; C11-C12-C13-N14 124°; C13-N14-O15-C16 -178°; N14-O15-C16-C17 178°; hydrogen bond N6-H···O15 2.03 Å | 4.1 |
| 5 | C2-N3-N6-C7 -92°; N3-N6-C7-N8 13°; C11-C12-C13-N14 -130°; C13-N14-O15-C16 172°; N14-O15-C16-C17 -74°; hydrogen bond N6-H···O15 1.94 Å | 7.2 |